Computed geometry (gas phase, Å, at the energy minimum)

24
C10H14
C 2.3756 0.5757 -0.1881
C -2.1451 0.0014 0.6421
C -1.1651 0.4538 -0.4334
C 0.9278 0.5269 -0.2838
H 4.1899 -0.4649 -0.5035
C 3.1108 -0.4803 -0.5640
H 2.6401 -1.3782 -0.9406
H -3.7205 -0.7848 -0.6822
H -1.7109 0.7867 -1.3200
H -0.0807 2.4006 0.4040
H -2.4744 -2.6242 1.4229
C -0.0178 -0.5542 -0.7694
H 0.0733 -0.8209 -1.8224
H 2.6930 2.6934 -0.2715
H -0.0416 -1.4645 -0.1689
H 2.6336 2.0382 1.3564
H -2.7255 0.8664 0.9760
C -3.0676 -1.0631 0.1394
H 4.0692 1.7764 0.3569
C -0.0628 1.3956 0.0032
C -3.1122 -2.3097 0.6069
C 2.9835 1.8401 0.3425
H -1.5848 -0.3667 1.5050
H -3.7880 -3.0436 0.1923

Structure: C=CC[C@H]1C=C(C(=C)C)C1

23
C9H14
C 0.2404 -0.3145 -0.5217
H 0.3254 2.7733 1.1655
H -1.0128 -2.5537 1.9745
C -0.0527 -3.5034 0.2841
H -1.8500 -2.3355 0.4464
H 1.0124 -0.8063 -1.1143
C 0.0745 2.1564 0.2977
C 0.4889 2.8579 -0.9566
H 1.5419 3.1070 -1.0449
H 0.0222 3.6509 -2.8546
C -0.1976 -1.0488 0.7336
H -1.3880 2.9212 -1.9088
C 0.7542 0.8012 0.4446
C 0.2528 -0.0928 1.5607
H -0.5629 0.0115 -1.1846
H -0.5599 -4.4589 0.4062
H 0.0903 -3.3319 -0.7825
H 0.9308 -3.5760 0.7467
C -0.3333 3.1592 -1.9607
H 1.8401 0.9221 0.4172
C -0.8603 -2.3680 0.9101
H 0.2525 0.0148 2.6377
H -1.0092 2.0144 0.3036

Structure: C=CC[C@H]1C=C(CC)C1

27
C13H13Cl
C -1.9359 2.3541 3.3448
H 0.1067 -2.6480 -1.7480
H -2.5279 2.5894 2.4695
H -0.5544 -2.4132 0.7587
H 0.4990 -0.6535 2.7624
H 1.4424 0.9409 1.1553
C 0.4308 0.6049 0.9267
H -2.2085 0.3061 1.7227
C 0.5305 -1.7722 -2.2207
H -0.1979 1.4725 0.7207
C 0.3245 -0.5314 -0.0716
H -1.9872 -0.8509 3.0314
Cl 1.9093 -0.7652 -5.8229
C -1.4084 1.1426 3.5135
C 1.4451 -0.6988 -4.1564
C 1.6284 0.4756 -3.4421
C 0.7036 -0.6007 -1.4750
H -0.8182 0.9435 4.4025
C -1.5405 0.0168 2.5375
C 0.8960 -1.8275 -3.5559
C 1.2543 0.5170 -2.1040
H 2.0565 1.3399 -3.9276
H 0.7629 -2.7305 -4.1327
H 1.3919 1.4297 -1.5397
C -0.1923 -0.3912 1.9572
H -1.7955 3.1375 4.0753
C -0.2152 -1.3875 0.8180

Structure: C=CC[C@H]1C=C(c2ccc(Cl)cc2)C1

27
C13H14
C 0.3518 1.1137 0.1084
H 1.2163 1.4868 2.1267
C 0.7147 -2.7260 -0.7249
C 0.8129 -3.6212 -1.7789
H -0.2659 3.5584 2.8227
C -1.0438 3.0013 2.3099
H 0.4725 0.1579 -2.4838
C 0.4727 -0.4750 1.4712
C 0.6678 -1.7999 -3.3461
C 0.5899 -1.3530 -0.9672
C 0.7893 -3.1608 -3.0944
C 0.4838 -0.3969 0.1259
C -2.0033 3.6686 1.6706
H -1.7964 1.0574 1.8610
H 0.8645 -3.8601 -3.9151
H 0.9083 -4.6794 -1.5795
H 1.1946 1.6565 -0.3203
H 0.7349 -3.0857 0.2954
H 0.5327 -1.2960 2.1735
C 0.3409 1.0198 1.6682
C 0.5681 -0.9021 -2.2885
H -2.0291 4.7485 1.6585
H -0.5765 1.5008 -0.3145
C -0.9303 1.5105 2.3498
H 0.6498 -1.4365 -4.3640
H -0.9265 1.1667 3.3882
H -2.7932 3.1455 1.1470

Structure: C=CC[C@H]1C=C(c2ccccc2)C1